Computed tautomeric equilibria (isolated molecules, 298.15 K, ±0.5 kcal/mol):

tautomer A: tautomer B; ΔH (A to B) (kcal/mol); ΔG (A to B) (kcal/mol)
CC(=O)OOC(=O)CCO: C=C(O)OOC(=O)CCO; 24.3; 24.8
CC(=O)OOC(=O)CCO: CC(=O)OOC(O)=CCO; 24.3; 23.6
CC=CCC(=O)O: CC=CC=C(O)O; 20.8; 20.6
O=C(Cc1cccs1)ON=CB(O)O: OB(O)C=NOC(O)=Cc1cccs1; 16.6; 16.3